Conformers of N#Cc1nc2ccc(CN)cc2[nH]1, computed (isolated molecules, atoms numbered as in the SMILES, hydrogens last, ±0.4 kJ/mol):

conformer  shape                                  energy above the lowest (kJ/mol)
1          C7-C8-C9-N10 157°; C8-C9-N10-H18 170°  0.00
2          C7-C8-C9-N10 76°; C8-C9-N10-H18 -60°   2.79